# Conformers, computed (isolated molecules, atoms numbered as in the SMILES, hydrogens last, ±0.4 kJ/mol)

## CN(/C=C/CF)CC#N

conformer: shape | energy above the lowest (kJ/mol)
1: C1-N2-C3-C4 -8°; C3-C4-C5-F6 108°; C1-N2-C7-C8 -65° | 0.0
2: C1-N2-C3-C4 146°; C3-C4-C5-F6 -108°; C1-N2-C7-C8 -69° | 0.2
3: C1-N2-C3-C4 8°; C3-C4-C5-F6 3°; C1-N2-C7-C8 63° | 5.0

## CN(/C=C\CF)CC#N

1: C1-N2-C3-C4 -155°; C3-C4-C5-F6 -73°; C1-N2-C7-C8 70° | 0.0
2: C1-N2-C3-C4 -5°; C3-C4-C5-F6 -82°; C1-N2-C7-C8 -67° | 3.9

## CN(/C=C/CF)CC(C)(C)C

1: C1-N2-C3-C4 2°; C3-C4-C5-F6 -107°; C1-N2-C7-C8 -86°; N2-C7-C8-C9 180° | 0.0
2: C1-N2-C3-C4 -4°; C3-C4-C5-F6 -105°; C1-N2-C7-C8 87°; N2-C7-C8-C9 -178° | 0.2
3: C1-N2-C3-C4 -162°; C3-C4-C5-F6 -107°; C1-N2-C7-C8 -105°; N2-C7-C8-C9 178° | 4.5
4: C1-N2-C3-C4 9°; C3-C4-C5-F6 6°; C1-N2-C7-C8 -99°; N2-C7-C8-C9 -62° | 10.3
5: C1-N2-C3-C4 7°; C3-C4-C5-F6 3°; C1-N2-C7-C8 -98°; N2-C7-C8-C9 59° | 10.5

## CN(/C=C\CF)CC(N)=O

1: C1-N2-C3-C4 6°; C3-C4-C5-F6 73°; C1-N2-C7-C8 -80°; N2-C7-C8-N9 -14°; C7-C8-N9-H20 -178° | 0.0
2: C1-N2-C3-C4 175°; C3-C4-C5-F6 -86°; C1-N2-C7-C8 100°; N2-C7-C8-N9 9°; C7-C8-N9-H20 180° | 0.2
3: C1-N2-C3-C4 -161°; C3-C4-C5-F6 -86°; C1-N2-C7-C8 81°; N2-C7-C8-N9 153°; C7-C8-N9-H20 -24° | 0.6
4: C1-N2-C3-C4 15°; C3-C4-C5-F6 -84°; C1-N2-C7-C8 -76°; N2-C7-C8-N9 -19°; C7-C8-N9-H20 -175° | 4.0
5: C1-N2-C3-C4 -177°; C3-C4-C5-F6 -130°; C1-N2-C7-C8 -103°; N2-C7-C8-N9 0°; C7-C8-N9-H20 -175° | 4.3

## CN(/C=C\CF)CCC(=O)O

1: C1-N2-C3-C4 -1°; C3-C4-C5-F6 -83°; C1-N2-C7-C8 -72°; N2-C7-C8-C9 -72°; C7-C8-C9-O10 -35° | 0.0
2: C1-N2-C3-C4 160°; C3-C4-C5-F6 -72°; C1-N2-C7-C8 116°; N2-C7-C8-C9 -73°; C7-C8-C9-O10 -13° | 0.5
3: C1-N2-C3-C4 -3°; C3-C4-C5-F6 -81°; C1-N2-C7-C8 -75°; N2-C7-C8-C9 -179°; C7-C8-C9-O10 -1° | 1.4
4: C1-N2-C3-C4 172°; C3-C4-C5-F6 -79°; C1-N2-C7-C8 -76°; N2-C7-C8-C9 -177°; C7-C8-C9-O10 -7° | 3.9
5: C1-N2-C3-C4 74°; C3-C4-C5-F6 -97°; C1-N2-C7-C8 -162°; N2-C7-C8-C9 64°; C7-C8-C9-O10 145° | 6.2

## CN(/C=C\CF)CCCl

1: C1-N2-C3-C4 -1°; C3-C4-C5-F6 -82°; C1-N2-C7-C8 -77°; N2-C7-C8-Cl9 180° | 0.0
2: C1-N2-C3-C4 0°; C3-C4-C5-F6 84°; C1-N2-C7-C8 65°; N2-C7-C8-Cl9 61° | 0.3
3: C1-N2-C3-C4 -4°; C3-C4-C5-F6 76°; C1-N2-C7-C8 -76°; N2-C7-C8-Cl9 180° | 2.4
4: C1-N2-C3-C4 5°; C3-C4-C5-F6 -83°; C1-N2-C7-C8 85°; N2-C7-C8-Cl9 -177° | 3.0
5: C1-N2-C3-C4 -170°; C3-C4-C5-F6 77°; C1-N2-C7-C8 -104°; N2-C7-C8-Cl9 69° | 3.2